Enthalpies of homolysis of Cn1ncnc1C(N)=O, computed (isolated molecules, 298.15 K, some bonds left out, ±0.5 kcal/mol):

bond	radicals formed	enthalpy of homolysis (kcal/mol)
C-H	[CH2]n1ncnc1C(N)=O + [H]	95.3
C-N	[CH3] + NC(=O)C1=NC=N[N]1	100.8
C-N	Cn1ncnc1[C]=O + [NH2]	105.7
C-C	Cn1[c]ncn1 + N[C]=O	110.3
C-H	Cn1n[c]nc1C(N)=O + [H]	119.0